Vibrations (computed, gas phase, harmonic)

**OC/N=C\CF, C3H6FNO**

Frequencies (harmonic, cm-1): 37, 141, 199, 288, 338, 444, 456, 714, 796, 968, 1024, 1048, 1065, 1071, 1105, 1249, 1268, 1360, 1394, 1407, 1423, 1481, 1518, 1722, 3056, 3082, 3108, 3118, 3138, 3845
Zero-point energy: 250 kJ/mol
Entropy at 298.15 K (vibrations below 60 cm^-1 counted as 60): 339.5 J/(mol K)
Rotational constants (GHz): 7.480, 2.126, 1.752

**OC/N=C/CS, C3H7NOS**

Frequencies (harmonic, cm-1): 48, 121, 149, 212, 264, 315, 382, 486, 564, 718, 806, 932, 1001, 1042, 1074, 1113, 1118, 1219, 1255, 1266, 1373, 1386, 1440, 1468, 1527, 1722, 2704, 3014, 3034, 3065, 3073, 3147, 3830
Zero-point energy: 268 kJ/mol
Entropy at 298.15 K (vibrations below 60 cm^-1 counted as 60): 361.9 J/(mol K)
Rotational constants (GHz): 8.109, 1.080, 1.005

**OC/N=C/Cc1ccccc1, C9H11NO**

Frequencies (harmonic, cm-1): 22, 32, 86, 120, 191, 221, 295, 318, 345, 410, 453, 527, 569, 590, 629, 712, 763, 813, 861, 894, 929, 978, 990, 1007, 1019, 1040, 1050, 1058, 1100, 1116, 1118, 1173, 1200, 1216, 1225, 1255, 1308, 1336, 1365, 1373, 1393, 1440, 1477, 1489, 1526, 1533, 1634, 1653, 1725, 3010, 3013, 3050, 3061, 3111, 3172, 3175, 3187, 3197, 3208, 3830
Zero-point energy: 482 kJ/mol
Entropy at 298.15 K (vibrations below 60 cm^-1 counted as 60): 424.8 J/(mol K)
Rotational constants (GHz): 2.575, 0.503, 0.447